Calculated conformers (isolated molecules, atoms numbered as in the SMILES, hydrogens last, from a machine-learned potential, ±0.4 kJ/mol)

CCc1ccc2nc(C)[nH]c2c1

conformer: shape | ΔE (kJ/mol)
1: C1-C2-C3-C4 83° | 0.0
2: C1-C2-C3-C4 -15° | 5.1

CC[C@H](NC(=O)c1ccccc1)[N+](=O)[O-]

1: C1-C2-C3-N4 -66°; C2-C3-N4-C5 167°; C3-N4-C5-O6 -9°; N4-C5-C7-C8 21°; C2-C3-N13-O14 101° | 0.0
2: C1-C2-C3-N4 -66°; C2-C3-N4-C5 151°; C3-N4-C5-O6 -13°; N4-C5-C7-C8 -32°; C2-C3-N13-O14 101° | 1.7
3: C1-C2-C3-N4 177°; C2-C3-N4-C5 150°; C3-N4-C5-O6 -12°; N4-C5-C7-C8 152°; C2-C3-N13-O14 80° | 3.2